# Computed proton affinities (gas phase, 298.15 K, from a machine-learned potential, ±2 kJ/mol)

## Nc1ccc(N2C=CNC=C2)cc1

ion formed	atom	proton affinity (kJ/mol)
Nc1ccc([NH+]2C=CNC=C2)cc1	N	965
Nc1ccc(N2C=C[NH2+]C=C2)cc1	N	943
[NH3+]c1ccc(N2C=CNC=C2)cc1	N	927

## O=C(O)CN1C=CNC=C1

ion formed	atom	proton affinity (kJ/mol)
O=C(O)C[NH+]1C=CNC=C1	N	952
O=C(O)CN1C=C[NH2+]C=C1	N	927

## O=C(O)N1C=CNC=C1

ion formed	atom	proton affinity (kJ/mol)
OC(=[OH+])N1C=CNC=C1	O	878
O=C(O)N1C=C[NH2+]C=C1	N	875

## OB(O)N1C=CNC=C1

ion formed	atom	proton affinity (kJ/mol)
OB(O)N1C=C[NH2+]C=C1	N	925
OB(O)[NH+]1C=CNC=C1	N	890
OB([OH2+])N1C=CNC=C1	O	791

## [SiH3]N1C=CNC=C1

ion formed	atom	proton affinity (kJ/mol)
[SiH3]N1C=C[NH2+]C=C1	N	921
[SiH3][NH+]1C=CNC=C1	N	919